Electron affinities of radicals, calculated (isolated molecules, 298.15 K, ±0.5 kcal/mol)

radical: anion; electron affinity (kcal/mol)
- O=C[CH]NCF: O=C[CH-]NCF; 32.4
- O=C[CH]NC[N+](=O)[O-]: O=C[CH-]NC[N+](=O)[O-]; 40.8
- O=[N+]([O-])C[N]C[N+](=O)[O-]: O=[N+]([O-])C[N-]C[N+](=O)[O-]; 74.8